Tautomers (calculated, gas phase, 298.15 K, ±3 kJ/mol)

| tautomer A | tautomer B | ΔH (A to B) (kJ/mol) | ΔG (A to B) (kJ/mol) | B at equilibrium (%) |
| --- | --- | --- | --- | --- |
| CC(=O)C1CCC(Cc2ccccc2)CC1 | CC(O)=C1CCC(Cc2ccccc2)CC1 | 48.9 | 49.5 | <1 |
| CC(=O)C1CCC(Cc2ccccc2)CC1 | C=C(O)C1CCC(Cc2ccccc2)CC1 | 46.8 | 50.0 | <1 |
| CC(=O)Nc1cc2cccc(C(C)=O)c2[nH]1 | C=C(O)c1cccc2c1N=C(NC(C)=O)C2 | 67.9 | 69.8 | <1 |
| CC(=O)Nc1cc2cccc(C(C)=O)c2[nH]1 | C=C(O)c1cccc2cc(NC(C)=O)[nH]c12 | 61.1 | 62.5 | <1 |
| CC(=O)Nc1cc2cccc(C(C)=O)c2[nH]1 | CC(=O)N=C1CC2=CC=CC(C(C)=O)C2=N1 | 191.1 | 188.2 | <1 |
| CC(=O)Nc1cc2cccc(C(C)=O)c2[nH]1 | CC(=O)NC1=Cc2cccc(=C(C)O)c2=N1 | 76.7 | 76.7 | <1 |
| CC(C)c1cc(C(N)=O)no1 | CC(C)c1cc(C(=N)O)no1 | 52.9 | 55.6 | <1 |